Calculated conformers (isolated molecules, atoms numbered as in the SMILES, hydrogens last, ±0.1 kcal/mol)

CC(C)CO[C@H](CO)c1cnccn1

conformer: shape | energy above the lowest (kcal/mol)
1: C1-C2-C4-O5 176°; C2-C4-O5-C6 -177°; C4-O5-C6-C7 -163°; O5-C6-C7-O8 60°; C6-C7-O8-H27 -51° | 0.00
2: C1-C2-C4-O5 -62°; C2-C4-O5-C6 -178°; C4-O5-C6-C7 -160°; O5-C6-C7-O8 60°; C6-C7-O8-H27 -51° | 0.04
3: C1-C2-C4-O5 175°; C2-C4-O5-C6 -179°; C4-O5-C6-C7 -166°; O5-C6-C7-O8 -57°; C6-C7-O8-H27 56° | 0.59
4: C1-C2-C4-O5 60°; C2-C4-O5-C6 178°; C4-O5-C6-C7 -86°; O5-C6-C7-O8 165°; C6-C7-O8-H27 54°; hydrogen bond O8-H···N14 2.05 Å | 0.92
5: C1-C2-C4-O5 -174°; C2-C4-O5-C6 -178°; C4-O5-C6-C7 -167°; O5-C6-C7-O8 59°; C6-C7-O8-H27 -52° | 1.49

N#C[C@H]1CC[C@H]2NC[C@H](C#N)[C@]2(Br)CC1

1: differs in other angles | 0.00
2: differs in other angles | 1.41
3: differs in other angles | 1.77

CO[C@]1(C)COCSC1

1: C1-O2-C3-C4 -56°; O2 on C3 equatorial; C4 on C3 axial | 0.00
2: C1-O2-C3-C4 49°; O2 on C3 equatorial; C4 on C3 axial | 0.68
3: C1-O2-C3-C4 171°; O2 on C3 equatorial; C4 on C3 axial | 2.08
4: C1-O2-C3-C4 173°; O2 on C3 axial; C4 on C3 equatorial | 3.24
5: C1-O2-C3-C4 169° | 3.82

C=C(C)CSSCCC(C)=O

1: C1-C2-C4-S5 -101°; C2-C4-S5-S6 -177°; C4-S5-S6-C7 -80°; S5-S6-C7-C8 -43°; S6-C7-C8-C9 87° | 0.00
2: C1-C2-C4-S5 -114°; C2-C4-S5-S6 68°; C4-S5-S6-C7 85°; S5-S6-C7-C8 -143°; S6-C7-C8-C9 74° | 1.00
3: C1-C2-C4-S5 -110°; C2-C4-S5-S6 65°; C4-S5-S6-C7 85°; S5-S6-C7-C8 66°; S6-C7-C8-C9 -177° | 1.22
4: C1-C2-C4-S5 115°; C2-C4-S5-S6 92°; C4-S5-S6-C7 79°; S5-S6-C7-C8 42°; S6-C7-C8-C9 -87° | 1.40
5: C1-C2-C4-S5 -111°; C2-C4-S5-S6 65°; C4-S5-S6-C7 -92°; S5-S6-C7-C8 -62°; S6-C7-C8-C9 -58° | 2.02